# Bond lengths and angles of CN[C@]1([Si](C)(C)C)[C@@H](OC(F)(F)F)[C@@]1(O)C=O (calculated, gas phase, atoms numbered as in the SMILES, hydrogens last)

bond: length (Å)
C1-N2: 1.456
N2-C3: 1.449
C3-Si4: 1.902
Si4-C5: 1.870
Si4-C6: 1.864
Si4-C7: 1.865
C3-C8: 1.499
C8-O9: 1.415
O9-C10: 1.346
C10-F11: 1.319
C10-F12: 1.336
C10-F13: 1.334
C8-C14: 1.496
C14-O15: 1.384
C14-C16: 1.477
C16=O17: 1.212
C14-C3: 1.553
C1-H18: 1.088
C1-H19: 1.088
C1-H20: 1.096
N2-H21: 1.013
C5-H22: 1.089
C5-H23: 1.092
C5-H24: 1.089
C6-H25: 1.090
C6-H26: 1.091
C6-H27: 1.091
C7-H28: 1.090
C7-H29: 1.092
C7-H30: 1.089
C8-H31: 1.082
O15-H32: 0.969
C16-H33: 1.095

angle: value (degrees)
C1-N2-C3: 114.7
N2-C3-Si4: 109.6
N2-C3-C8: 117.6
N2-C3-C14: 112.5
Si4-C3-C8: 127.2
Si4-C3-C14: 122.1
C8-C3-C14: 58.7
C3-Si4-C5: 115.2
C3-Si4-C6: 105.4
C3-Si4-C7: 108.1
C5-Si4-C6: 110.7
C5-Si4-C7: 107.5
C6-Si4-C7: 109.8
C3-C8-O9: 116.8